Conformers (computed, gas phase, atoms numbered as in the SMILES, hydrogens last, machine-learned potential, ±0.4 kJ/mol)

**Cc1cnnc(C(=O)Cc2nnno2)n1**

conformer,shape,energy above the lowest (kJ/mol)
1,N5-C6-C7-O8 -163°; C6-C7-C9-C10 57°; C7-C9-C10-N11 24°,0.00
2,N5-C6-C7-O8 -161°; C6-C7-C9-C10 61°; C7-C9-C10-N11 12°,0.10
3,N5-C6-C7-O8 179°; C6-C7-C9-C10 -179°; C7-C9-C10-N11 101°,0.39
4,N5-C6-C7-O8 -9°; C6-C7-C9-C10 -53°; C7-C9-C10-N11 -37°,5.97

**Cc1cnnc([C@](C)(CC#N)CCO)c1Cl**

conformer,shape,energy above the lowest (kJ/mol)
1,N5-C6-C7-C8 115°; C6-C7-C9-C10 -177°; C6-C7-C12-C13 62°; C7-C12-C13-O14 -65°; C12-C13-O14-H30 176°,0.00
2,N5-C6-C7-C8 -115°; C6-C7-C9-C10 179°; C6-C7-C12-C13 81°; C7-C12-C13-O14 -49°; C12-C13-O14-H30 -42°; hydrogen bond O14-H···N5 2.05 Å,1.84
3,N5-C6-C7-C8 116°; C6-C7-C9-C10 -179°; C6-C7-C12-C13 53°; C7-C12-C13-O14 180°; C12-C13-O14-H30 61°,7.12
4,N5-C6-C7-C8 126°; C6-C7-C9-C10 68°; C6-C7-C12-C13 54°; C7-C12-C13-O14 -75°; C12-C13-O14-H30 167°,7.52
5,N5-C6-C7-C8 -120°; C6-C7-C9-C10 -51°; C6-C7-C12-C13 -63°; C7-C12-C13-O14 117°; C12-C13-O14-H30 -59°; hydrogen bond O14-H···N5 2.10 Å,7.66

**Cc1cnnc([C@H](C)[C@H](C)c2nnon2)c1**

conformer,shape,energy above the lowest (kJ/mol)
1,N5-C6-C7-C8 71°; C6-C7-C9-C10 -57°; C7-C9-C11-N12 58°,0.00
2,N5-C6-C7-C8 39°; C6-C7-C9-C10 64°; C7-C9-C11-N12 -60°,3.18
3,N5-C6-C7-C8 71°; C6-C7-C9-C10 -56°; C7-C9-C11-N12 -122°,3.84
4,N5-C6-C7-C8 -124°; C6-C7-C9-C10 -59°; C7-C9-C11-N12 62°,4.96
5,N5-C6-C7-C8 -151°; C6-C7-C9-C10 -176°; C7-C9-C11-N12 75°,5.64